Conformers, calculated (isolated molecules, atoms numbered as in the SMILES, hydrogens last, ±0.004 eV):

**CS[C@H]1CC[C@@H](c2ccc(F)cc2)C1**

conformer: shape, ΔE (eV)
1: C1-S2-C3-C4 69°; C5-C6-C7-C8 -117°, 0.000
2: C1-S2-C3-C4 177°; C5-C6-C7-C8 63°, 0.002
3: C1-S2-C3-C4 -178°; C5-C6-C7-C8 57°, 0.020
4: C1-S2-C3-C4 65°; C5-C6-C7-C8 58°, 0.035
5: C1-S2-C3-C4 -57°; C5-C6-C7-C8 59°, 0.044

**C[Si](C)(C)[C@H]1CC[C@@H](C2CCC2)C1**

1: C1-Si2-C5-C6 63°; C7-C8-C9-C10 -175°, 0.000
2: C1-Si2-C5-C6 -177°; C7-C8-C9-C10 -59°, 0.037
3: C1-Si2-C5-C6 -57°; C7-C8-C9-C10 168°, 0.042
4: C1-Si2-C5-C6 180°; C7-C8-C9-C10 -171°, 0.045
5: C1-Si2-C5-C6 -176°; C7-C8-C9-C10 -50°, 0.046

**C[Si](C)(C)[C@H]1CC[C@@H](C=O)C1**

1: C1-Si2-C5-C6 -178°; C7-C8-C9-O10 116°, 0.000
2: C1-Si2-C5-C6 -59°; C7-C8-C9-O10 -4°, 0.024
3: C1-Si2-C5-C6 -54°; C7-C8-C9-O10 -124°, 0.032
4: C1-Si2-C5-C6 -57°; C7-C8-C9-O10 121°, 0.085

**C[Si](C)(C)[C@H]1CC[C@@H](CC(=O)O)C1**

1: C1-Si2-C5-C6 61°; C7-C8-C9-C10 -174°; C8-C9-C10-O11 11°; C9-C10-O12-H31 -178°, 0.000
2: C1-Si2-C5-C6 60°; C7-C8-C9-C10 -68°; C8-C9-C10-O11 -13°; C9-C10-O12-H31 178°, 0.003
3: C1-Si2-C5-C6 178°; C7-C8-C9-C10 -67°; C8-C9-C10-O11 -16°; C9-C10-O12-H31 178°, 0.005
4: C1-Si2-C5-C6 -180°; C7-C8-C9-C10 176°; C8-C9-C10-O11 -114°; C9-C10-O12-H31 -179°, 0.020
5: C1-Si2-C5-C6 60°; C7-C8-C9-C10 -59°; C8-C9-C10-O11 112°; C9-C10-O12-H31 179°, 0.024